Conformers (calculated, isolated molecules, atoms numbered as in the SMILES, hydrogens last, machine-learned potential, ±0.1 kcal/mol)

**C=Cc1cnc(S(C)(=O)=O)cn1**

conformer,shape,relative energy (kcal/mol)
1,C1-C2-C3-C4 -179°; N5-C6-S7-C8 -49°,0.00
2,C1-C2-C3-C4 -5°; N5-C6-S7-C8 -51°,0.86

**C=Cc1cnc([N+](=O)[O-])cn1**

conformer,shape,relative energy (kcal/mol)
1,C1-C2-C3-C4 -179°; N5-C6-N7-O8 -180°,0.00
2,C1-C2-C3-C4 10°; N5-C6-N7-O8 0°,0.92

**CC(=O)Nc1cnc(-c2ccccc2)cn1**

conformer,shape,relative energy (kcal/mol)
1,C1-C2-N4-C5 178°; C2-N4-C5-C6 1°; N7-C8-C9-C10 154°,0.00
2,C1-C2-N4-C5 0°; C2-N4-C5-C6 -179°; N7-C8-C9-C10 -153°,3.40
3,C1-C2-N4-C5 1°; C2-N4-C5-C6 -4°; N7-C8-C9-C10 158°,4.53
4,C1-C2-N4-C5 177°; C2-N4-C5-C6 -178°; N7-C8-C9-C10 -26°,7.96

**CC(=O)Nc1cnc(C(N)=O)cn1**

conformer,shape,relative energy (kcal/mol)
1,C1-C2-N4-C5 179°; C2-N4-C5-C6 -1°; N7-C8-C9-N10 0°; C8-C9-N10-H19 180°,0.00
2,C1-C2-N4-C5 1°; C2-N4-C5-C6 179°; N7-C8-C9-N10 0°; C8-C9-N10-H19 0°,3.74
3,C1-C2-N4-C5 0°; C2-N4-C5-C6 0°; N7-C8-C9-N10 -1°; C8-C9-N10-H19 2°,5.15

**CC(=O)Nc1cnc(CN)cn1**

conformer,shape,relative energy (kcal/mol)
1,C1-C2-N4-C5 -180°; C2-N4-C5-C6 -2°; N7-C8-C9-N10 55°; C8-C9-N10-H20 61°,0.00
2,C1-C2-N4-C5 177°; C2-N4-C5-C6 3°; N7-C8-C9-N10 161°; C8-C9-N10-H20 -74°,0.44
3,C1-C2-N4-C5 178°; C2-N4-C5-C6 -1°; N7-C8-C9-N10 -58°; C8-C9-N10-H20 55°,0.51
4,C1-C2-N4-C5 -178°; C2-N4-C5-C6 -1°; N7-C8-C9-N10 -106°; C8-C9-N10-H20 -179°,0.90
5,C1-C2-N4-C5 0°; C2-N4-C5-C6 -178°; N7-C8-C9-N10 -55°; C8-C9-N10-H20 55°,3.44

**CC(=O)Nc1cnc(Cl)cn1**

conformer,shape,relative energy (kcal/mol)
1,C1-C2-N4-C5 179°; C2-N4-C5-C6 -1°,0.00
2,C1-C2-N4-C5 1°; C2-N4-C5-C6 179°,3.83
3,C1-C2-N4-C5 -1°; C2-N4-C5-C6 2°,4.92
4,C1-C2-N4-C5 178°; C2-N4-C5-C6 -178°,8.04